# Computed reaction enthalpies from bond strengths (isolated molecules, 298.15 K, bond dissociation enthalpies in kJ/mol, ±2 kJ/mol)

CN(C=CS(C)(=O)=O)CCO + ammonia (N) -> ethanolamine (NCCO) + CNC=CS(C)(=O)=O
Broken: C-N in CN(C=CS(C)(=O)=O)CCO 322.5, N-H in ammonia (N) 448.6
Formed: C-N in ethanolamine (NCCO) 368.7, N-H in CNC=CS(C)(=O)=O 387.2
ΔH = 771.1 - 755.9 = 15.2 kJ/mol

COC(=O)c1ccnc(C(F)(F)F)n1 + ammonia (N) -> Nc1ccnc(C(F)(F)F)n1 + methyl formate (COC=O)
Broken: C-C in COC(=O)c1ccnc(C(F)(F)F)n1 415.1, N-H in ammonia (N) 448.6
Formed: C-N in Nc1ccnc(C(F)(F)F)n1 457.8, C-H in methyl formate (COC=O) 415.9
ΔH = 863.7 - 873.7 = -10.0 kJ/mol

COCc1ccc(N)s1 + bromine (BrBr) -> NBr + COCc1ccc(Br)s1
Broken: N-C in COCc1ccc(N)s1 438.7, Br-Br in bromine (BrBr) 192.5
Formed: N-Br in NBr 217.8, C-Br in COCc1ccc(Br)s1 349.5
ΔH = 631.2 - 567.3 = 63.9 kJ/mol